Tautomeric equilibria, computed (gas phase, 298.15 K, ±0.014 to 0.03 eV)

| tautomer A | tautomer B | ΔH (A to B) (eV) | ΔG (A to B) (eV) | B at equilibrium (%) |
| --- | --- | --- | --- | --- |
| Cc1ccc(C(=O)CC2CCC2)cc1 | Cc1ccc(C(O)=CC2CCC2)cc1 | 0.506 | 0.496 | <1 |
| Cc1ccc(C(=O)CC2CCC2)cc1 | C=C1C=CC(C(O)=CC2CCC2)C=C1 | 1.740 | 1.754 | <1 |
| Cc1ccc(C(=O)CC2CCC2)cc1 | C=c1ccc(=C(O)CC2CCC2)cc1 | 1.301 | 1.333 | <1 |
| Cc1ccc(C(=O)CC2CCC2)cc1 | C=C1C=CC(C(=O)CC2CCC2)C=C1 | 1.319 | 1.343 | <1 |
| Cc1ccc(C(=O)CCl)cc1 | C=C1C=CC(C(O)=CCl)C=C1 | 1.618 | 1.656 | <1 |
| Cc1ccc(C(=O)CCl)cc1 | C=c1ccc(=C(O)CCl)cc1 | 1.185 | 1.224 | <1 |
| Cc1ccc(C(=O)CCl)cc1 | Cc1ccc(C(O)=CCl)cc1 | 0.290 | 0.298 | <1 |
| Cc1ccc(C(=O)CCl)cc1 | C=C1C=CC(C(=O)CCl)C=C1 | 1.344 | 1.365 | <1 |
| Cc1ccc(CC(=O)C2CCC2)cc1 | Cc1ccc(C=C(O)C2CCC2)cc1 | 0.346 | 0.360 | <1 |
| Cc1ccc(CC(=O)C2CCC2)cc1 | Cc1ccc(CC(O)=C2CCC2)cc1 | 0.525 | 0.519 | <1 |
| Cc1ccc(CC(=O)CC#N)cc1 | Cc1ccc(C=C(O)CC#N)cc1 | 0.304 | 0.321 | <1 |
| Cc1ccc(CC(=O)CC#N)cc1 | Cc1ccc(CC(O)=CC#N)cc1 | 0.145 | 0.161 | <1 |
| Cc1ccc(CC(=O)Cl)cc1 | Cc1ccc(C=C(O)Cl)cc1 | 0.687 | 0.686 | <1 |
| Cc1ccc(CC(=O)N(C)C)cc1 | Cc1ccc(C=C(O)N(C)C)cc1 | 0.909 | 0.954 | <1 |
| Cc1ccc(CC(=O)c2ccc(F)cc2)cc1 | Cc1ccc(C=C(O)c2ccc(F)cc2)cc1 | 0.322 | 0.327 | <1 |
| N#CC(=O)CC=O | N#CC(=O)C=CO | -0.273 | -0.213 | >99 |
| N#CC(=O)CC=O | N#CC(O)=CC=O | -0.253 | -0.187 | >99 |
| N#CC(=O)CCC(=O)O | N#CC(=O)CC=C(O)O | 1.035 | 1.058 | <1 |
| N#CC(=O)CCC(=O)O | N#CC(O)=CCC(=O)O | 0.347 | 0.342 | <1 |
| N#CC(=O)CCC(=O)O | N#CC(O)=CC=C(O)O | 1.044 | 1.065 | <1 |
| N#CC(=O)Cc1ccc([N+](=O)[O-])cc1 | N#CC(O)=Cc1ccc([N+](=O)[O-])cc1 | 0.089 | 0.101 | 2 |
| N#CCC(=O)C(F)(F)F | N#CC=C(O)C(F)(F)F | 0.027 | 0.053 | 11 |
| N#CCC(=O)CB(O)O | N#CC=C(O)CB(O)O | 0.166 | 0.180 | <1 |
| N#CCC(=O)CB(O)O | N#CCC(O)=CB(O)O | 0.235 | 0.252 | <1 |